## Bond dissociation enthalpies of CPC#N, calculated (gas phase, 298.15 K, machine-learned potential, ±1.6 kJ/mol)

bond: radicals formed | bond dissociation enthalpy (kJ/mol)
- C-P: C[PH] + [C]#N | 433.2
- C-H: [CH2]PC#N + hydrogen atom, [H] | 418.3
- P-H: C[P]C#N + hydrogen atom, [H] | 326.9
- C-P: methyl radical, [CH3] + N#C[PH] | 300.2